## Conformers, computed (gas phase, atoms numbered as in the SMILES, hydrogens last, machine-learned potential, ±0.4 kJ/mol)

### COC(=O)OCc1ccccc1

conformer	shape	ΔE (kJ/mol)
1	C1-O2-C3-O4 0°; O2-C3-O5-C6 -177°; C3-O5-C6-C7 84°; O5-C6-C7-C8 -99°	0.00
2	C1-O2-C3-O4 0°; O2-C3-O5-C6 180°; C3-O5-C6-C7 -179°; O5-C6-C7-C8 -89°	3.43
3	C1-O2-C3-O4 0°; O2-C3-O5-C6 179°; C3-O5-C6-C7 -179°; O5-C6-C7-C8 67°	3.54
4	C1-O2-C3-O4 -1°; O2-C3-O5-C6 179°; C3-O5-C6-C7 180°; O5-C6-C7-C8 19°	3.85
5	C1-O2-C3-O4 -179°; O2-C3-O5-C6 -176°; C3-O5-C6-C7 87°; O5-C6-C7-C8 -92°	12.40

### COC(=O)OCc1ccco1

conformer	shape	ΔE (kJ/mol)
1	C1-O2-C3-O4 0°; O2-C3-O5-C6 177°; C3-O5-C6-C7 -80°; O5-C6-C7-C8 94°	0.00
2	C1-O2-C3-O4 1°; O2-C3-O5-C6 180°; C3-O5-C6-C7 -176°; O5-C6-C7-C8 -105°	3.57
3	C1-O2-C3-O4 0°; O2-C3-O5-C6 -180°; C3-O5-C6-C7 180°; O5-C6-C7-C8 0°	7.14
4	C1-O2-C3-O4 0°; O2-C3-O5-C6 174°; C3-O5-C6-C7 -81°; O5-C6-C7-C8 -23°	7.69